Distorted molecules: calculated forces (eV/Å, ±0.009) and positions (Å); atoms in the order of the SMILES, hydrogens last

# Cc1ccc(CC#COc2ccccc2)cc1

Energy above the relaxed shape: 9.949 eV

atom Fx Fy Fz x y z
C1 -5.191 8.108 -4.526 -4.160 0.286 3.476
C2 5.659 -4.891 5.791 -3.751 0.558 1.953
C3 -6.105 -1.677 7.295 -3.686 1.752 1.286
C4 -0.706 5.968 -4.469 -2.909 1.902 0.285
C5 4.443 -7.660 0.554 -2.010 1.094 -0.139
C6 0.985 -1.550 -3.402 -1.279 1.330 -1.405
C7 -4.775 4.836 1.606 -0.112 0.302 -1.743
C8 -1.004 0.849 0.245 0.731 -0.485 -1.952
O9 5.128 -3.056 -0.331 1.514 -1.404 -2.151
C10 -2.275 -2.511 -3.870 2.934 -1.181 -1.682
C11 0.893 2.212 4.532 3.793 -2.185 -2.199
C12 -3.823 -1.331 -4.420 5.092 -2.051 -1.516
C13 1.765 2.531 6.266 5.506 -0.902 -1.011
C14 0.492 2.607 -4.997 4.519 -0.045 -0.349
C15 -1.026 1.037 4.315 3.255 -0.022 -1.073
C16 -4.559 3.208 3.106 -1.758 -0.181 0.660
C17 -3.073 22.816 -16.118 -2.566 -0.482 1.918
H18 0.494 -6.781 1.818 -4.283 -0.629 3.695
H19 1.203 0.135 0.354 -3.965 1.012 4.234
H20 1.011 -0.046 0.493 -5.305 0.507 3.380
H21 1.151 0.128 -1.614 -4.461 2.406 1.797
H22 0.580 0.127 -0.066 -3.147 2.780 -0.321
H23 0.103 -0.471 -0.325 -0.908 2.367 -1.386
H24 1.439 0.380 2.321 -2.003 1.232 -2.372
H25 -0.098 -0.204 -0.397 3.434 -3.106 -2.600
H26 2.488 -2.055 -0.362 5.682 -2.819 -1.809
H27 -1.891 -0.165 -1.443 6.564 -0.835 -0.506
H28 -0.285 -1.495 0.716 4.861 1.003 -0.098
H29 2.284 -1.168 -0.917 2.328 0.643 -0.732
H30 2.560 -1.791 -1.349 -1.108 -0.913 0.426
H31 2.134 -18.089 9.192 -2.458 -1.223 2.257

# CC[C@H](C=O)CCl

Energy above the relaxed shape: 1.488 eV

atom Fx Fy Fz x y z
C1 -5.474 2.101 0.656 1.486 0.918 0.321
C2 -0.101 0.921 1.357 0.444 0.626 -0.834
C3 2.727 1.412 0.919 -0.800 -0.305 -0.417
C4 3.561 3.371 -11.401 -1.667 0.468 0.598
O5 -3.459 -4.269 11.243 -2.001 0.122 1.585
C6 1.365 2.273 2.456 -0.335 -1.634 0.136
Cl7 0.735 -0.896 -0.892 0.683 -2.456 -0.978
H8 1.011 0.946 -0.199 2.149 1.661 -0.007
H9 1.646 -0.575 -1.908 0.841 1.309 1.257
H10 1.833 -2.793 0.923 1.933 0.073 0.631
H11 -0.554 0.027 -0.059 1.019 0.198 -1.661
H12 0.346 -1.145 -0.032 0.030 1.637 -1.123
H13 -1.362 -0.400 -1.220 -1.272 -0.400 -1.346
H14 0.018 0.666 -0.431 -1.975 1.450 0.217
H15 -1.571 -0.759 -1.878 0.314 -1.398 1.105
H16 -0.722 -0.878 0.465 -1.173 -2.225 0.378